Isomers (computed, gas phase, 298.15 K)

C6H10BNS (±0.4 kcal/mol):

isomer,relative enthalpy (kcal/mol)
NCBCc1cccs1,9.4
NCCBc1cccs1,0.0

C16H19Cl2N5O (±0.3 kcal/mol):

isomer,relative enthalpy (kcal/mol)
C[C@H]1COC[C@@](/N=C/c2cc(Cl)cc(Cl)c2)(N(C)c2c[nH]nn2)C1,0.0
C[C@H]1COC[C@@](/N=C\c2cc(Cl)cc(Cl)c2)(N(C)c2c[nH]nn2)C1,8.9

C4H5ClO2 (±0.17 kcal/mol):

isomer,relative enthalpy (kcal/mol)
O=C(O)/C=C\CCl,1.4
O=C(O)/C=C/CCl,0.0